## Bonds broken and formed, calculated (gas phase, 298.15 K, bond dissociation enthalpies in kcal/mol, ±0.5 kcal/mol)

O=CC1CCCCC1 + OO -> O=CC1CCCC(O)C1 + O: ΔH -65.5 kcal/mol
  broken: C-H in O=CC1CCCCC1 99.0, O-O in OO 50.1
  formed: C-O in O=CC1CCCC(O)C1 96.0, H-O in O 118.6

O=[N+]([O-])C1CCC(Br)CC1 + O -> O=[N+]([O-])C1CCC(O)CC1 + Br: ΔH 7.0 kcal/mol
  broken: C-Br in O=[N+]([O-])C1CCC(Br)CC1 71.4, O-H in O 118.6
  formed: C-O in O=[N+]([O-])C1CCC(O)CC1 95.8, Br-H in Br 87.2